Distorted molecules: calculated positions (Å), relaxed positions (Å), forces (meV/Å, ±9) and work on the way back, half of force times distance (meV); atoms in the order of the SMILES, hydrogens last

CSCC(=O)OC(=O)CCl

17
positions, relaxed positions, forces, work
C 2.295 -0.274 -1.013 2.245 -0.292 -1.016 -2305 -754 -1105 66
S 1.475 1.004 -0.061 1.449 1.018 -0.069 -744 534 -435 15
C -0.012 1.304 -1.159 0.017 1.291 -1.129 1767 -902 1061 47
C -0.817 0.077 -1.265 -0.839 0.058 -1.281 -1396 -1476 -661 35
O -1.161 -0.423 -2.300 -1.156 -0.418 -2.325 424 365 217 -1
O -1.177 -0.635 -0.114 -1.161 -0.637 -0.121 468 863 12 3
C -1.379 0.056 1.063 -1.380 0.030 1.056 -28 -1860 -111 25
O -1.774 1.156 1.152 -1.743 1.162 1.132 -290 1663 -145 2
C -1.145 -0.915 2.176 -1.127 -0.934 2.186 628 -542 198 12
Cl -1.620 -0.282 3.734 -1.587 -0.268 3.747 -41 175 291 2
H 1.608 -1.169 -1.101 1.619 -1.182 -1.062 875 779 227 4
H 3.166 -0.528 -0.484 3.169 -0.537 -0.498 1142 -365 482 0
H 2.490 0.059 -2.034 2.479 0.049 -2.022 275 72 234 0
H 0.300 1.567 -2.143 0.324 1.586 -2.129 200 295 -588 1
H -0.542 2.075 -0.675 -0.559 2.089 -0.670 -649 945 457 13
H -1.704 -1.837 2.005 -1.684 -1.850 2.006 154 178 -156 0
H -0.066 -1.145 2.190 -0.065 -1.164 2.194 -481 32 20 -1

Sum of the work: 224 meV. Energy above the relaxed shape: 226 meV

FC(F)(F)O[C@H]1O[C@@H]1c1ccco1

18
positions, relaxed positions, forces, work
F -1.754 1.426 3.237 -1.757 1.435 3.233 -119 -705 -327 -2
C -1.951 0.109 2.963 -1.948 0.142 2.990 -385 1689 -211 24
F -2.070 -0.499 4.114 -2.070 -0.496 4.136 -90 -486 -187 -3
F -3.118 0.049 2.275 -3.101 0.038 2.323 646 -212 540 20
O -0.929 -0.407 2.262 -0.922 -0.412 2.312 -416 -730 1103 28
C -0.654 0.190 1.056 -0.635 0.196 1.082 492 139 -183 3
O 0.305 1.193 1.091 0.335 1.197 1.103 346 488 160 7
C 0.682 -0.082 0.545 0.671 -0.094 0.518 -589 -34 -1398 22
C 0.896 -0.153 -0.919 0.912 -0.141 -0.921 980 266 686 9
C 1.957 -0.600 -1.646 1.944 -0.631 -1.655 98 -556 1073 3
C 1.626 -0.405 -2.983 1.605 -0.394 -3.025 524 -54 -3374 65
C 0.418 0.218 -3.022 0.399 0.223 -3.009 141 -47 848 4
O -0.016 0.394 -1.733 -0.045 0.382 -1.734 -842 78 -393 12
H -1.512 0.394 0.445 -1.507 0.381 0.469 -226 -109 -287 -3
H 1.368 -0.668 1.130 1.350 -0.678 1.124 69 -63 260 -1
H 2.847 -1.062 -1.272 2.832 -1.097 -1.266 128 -82 178 1
H 2.211 -0.687 -3.917 2.183 -0.643 -3.896 -815 444 1632 38
H -0.243 0.590 -3.778 -0.249 0.595 -3.780 59 -26 -120 0

Sum of the work: 227 meV. Energy above the relaxed shape: 227 meV

O=c1cc(Cl)oc2ccccc12

17
positions, relaxed positions, forces, work
O -1.921 1.132 -1.670 -2.022 1.186 -1.738 1479 -11 1011 -109
C -1.257 0.221 -1.084 -1.410 0.263 -1.228 -9868 218 -7896 1328
C -1.847 -1.114 -1.478 -1.698 -1.138 -1.510 7571 -1029 5856 483
C -0.949 -2.052 -0.838 -0.981 -2.107 -0.918 -4361 -3012 -3782 304
Cl -1.207 -3.858 -1.271 -1.251 -3.770 -1.193 139 1756 329 87
O 0.013 -2.070 0.044 0.021 -1.923 -0.048 527 4026 264 286
C 0.402 -0.679 0.316 0.351 -0.629 0.281 -3515 -631 -2519 118
C 1.355 -0.474 1.156 1.389 -0.481 1.196 4871 -4385 3388 166
C 1.735 0.780 1.521 1.765 0.796 1.567 2245 1017 1942 86
C 1.157 1.908 1.086 1.117 1.916 1.031 -3434 1904 -2308 140
C 0.033 1.723 0.153 0.090 1.749 0.124 3797 794 1794 93
C -0.267 0.463 -0.262 -0.309 0.465 -0.265 4204 -1717 4351 -97
H -2.383 -1.305 -2.336 -2.488 -1.391 -2.198 -1210 -345 -1284 -10
H 1.969 -1.464 1.543 1.872 -1.360 1.596 -1666 2801 -783 206
H 2.557 0.908 2.207 2.567 0.927 2.280 204 -316 132 3
H 1.389 2.977 1.347 1.421 2.908 1.331 131 -1599 -39 58
H -0.295 2.598 -0.332 -0.433 2.589 -0.309 -1114 531 -455 69

Sum of the work: 3209 meV. Energy above the relaxed shape: 3304 meV

N#CCCC(=S)CN

16
positions, relaxed positions, forces, work
N -1.758 -0.475 2.014 -1.764 -0.476 2.071 -18163 17595 17716 551
C -1.171 -1.047 1.442 -1.045 -1.102 1.416 20117 -19282 -19770 2055
C -0.154 -1.895 0.480 -0.107 -1.841 0.569 2836 9831 4514 533
C 0.382 -0.984 -0.699 0.390 -0.984 -0.603 -2893 3858 4108 186
C 1.031 0.460 -0.159 1.061 0.281 -0.120 1603 -6549 -225 606
S 2.364 0.273 0.705 2.404 0.238 0.788 892 273 791 46
C 0.471 1.674 -0.533 0.434 1.590 -0.541 -5048 -1822 -2765 181
N -1.007 1.412 -0.453 -1.021 1.519 -0.519 1515 926 -4541 189
H 0.717 -2.078 1.161 0.740 -2.142 1.185 -786 -143 -704 -13
H -0.604 -2.672 0.216 -0.601 -2.738 0.199 -3635 -6624 -2440 234
H 1.022 -1.590 -1.120 1.121 -1.574 -1.155 4106 -2475 -2321 224
H -0.357 -0.722 -1.399 -0.444 -0.729 -1.254 -1222 130 -639 6
H 0.792 2.406 0.018 0.874 2.386 0.062 1753 4164 3273 102
H 0.701 1.924 -1.542 0.743 1.756 -1.578 143 -45 -1032 25
H -1.493 2.127 -0.973 -1.417 2.339 -0.954 -52 58 -365 1
H -1.367 1.493 0.405 -1.367 1.476 0.431 -1167 103 4398 56

Sum of the work: 4981 meV. Energy above the relaxed shape: 4548 meV

NC[C@H](C=O)CC=O

17
positions, relaxed positions, forces, work
N -1.745 -0.676 -1.020 -1.745 -0.676 -1.020 32 -43 -5 0
C -0.701 0.297 -1.334 -0.701 0.297 -1.334 32 15 -36 0
C 0.417 0.233 -0.304 0.417 0.233 -0.304 -700 -747 697 0
C 1.165 -1.078 -0.376 1.165 -1.078 -0.376 36 40 -162 0
O 0.931 -1.942 -1.189 0.931 -1.942 -1.189 -7 -79 -6 0
C -0.160 0.363 1.163 -0.092 0.465 1.119 4722 7281 -3095 600
C 0.981 0.793 2.117 0.981 0.793 2.117 -710 -978 199 0
O 2.155 0.894 1.851 2.155 0.894 1.851 -404 127 -253 0
H -1.418 -1.599 -1.276 -1.418 -1.599 -1.276 -5 22 8 0
H -2.569 -0.494 -1.575 -2.569 -0.494 -1.575 -15 10 -10 0
H -0.268 0.162 -2.329 -0.268 0.162 -2.329 -3 0 -31 0
H -1.142 1.294 -1.299 -1.142 1.294 -1.299 -3 -2 6 0
H 1.159 1.009 -0.521 1.159 1.009 -0.521 -133 88 387 0
H 1.962 -1.215 0.372 1.962 -1.215 0.372 -9 1 11 0
H -0.663 -0.391 1.484 -0.663 -0.391 1.484 -3193 -4785 1985 0
H -0.803 1.297 1.130 -0.803 1.297 1.130 277 -1157 232 0
H 0.629 0.954 3.150 0.629 0.954 3.150 81 209 75 0

Sum of the work: 600 meV. Energy above the relaxed shape: 549 meV

CO/N=C/C=C\Cc1ccccc1

26
positions, relaxed positions, forces, work
C 1.682 4.836 1.682 1.689 4.851 1.671 -1880 653 -923 3
O 1.693 3.609 1.009 1.729 3.621 0.964 -173 340 -592 12
N 1.195 2.604 1.831 1.187 2.631 1.777 722 250 -1939 53
C 1.201 1.515 1.108 1.169 1.505 1.163 -155 1139 2174 57
C 0.765 0.461 1.925 0.639 0.348 1.856 -2135 -7167 -2148 614
C 0.531 -0.892 1.390 0.529 -0.885 1.341 2009 5967 -1403 53
C 0.872 -1.296 -0.025 0.906 -1.322 -0.042 -997 1190 -295 -30
C -0.292 -1.706 -0.932 -0.308 -1.737 -0.842 168 -1172 2114 112
C -0.456 -3.095 -1.217 -0.462 -3.045 -1.291 -3245 3411 -2651 193
C -1.565 -3.433 -2.048 -1.585 -3.418 -2.026 342 3330 2019 44
C -2.579 -2.425 -2.303 -2.568 -2.480 -2.317 682 -4339 -1337 132
C -2.422 -1.165 -1.882 -2.425 -1.170 -1.868 -816 2175 315 -2
C -1.299 -0.793 -1.180 -1.304 -0.804 -1.134 810 603 357 3
H 0.644 5.185 1.920 0.661 5.125 1.904 802 -553 140 22
H 2.298 4.734 2.508 2.268 4.784 2.590 900 200 1934 71
H 2.081 5.582 1.021 2.128 5.587 1.003 366 98 -447 13
H 1.528 1.453 0.074 1.546 1.440 0.146 -50 137 267 8
H 0.318 0.563 2.897 0.306 0.533 2.870 465 751 309 -18
H 0.144 -1.664 1.907 0.094 -1.656 1.967 -1374 -2051 2355 97
H 1.385 -0.491 -0.511 1.436 -0.531 -0.570 441 464 -315 11
H 1.540 -2.096 0.020 1.590 -2.171 0.024 1200 -1409 37 83
H 0.314 -3.732 -1.060 0.303 -3.778 -1.068 2061 -2019 698 32
H -1.630 -4.406 -2.380 -1.692 -4.438 -2.366 -529 -1841 -802 40
H -3.422 -2.785 -2.915 -3.441 -2.766 -2.886 329 591 455 9
H -3.183 -0.405 -2.063 -3.187 -0.437 -2.087 96 -315 -47 5
H -1.192 0.230 -0.796 -1.202 0.214 -0.776 -38 -434 -274 1

Sum of the work: 1619 meV. Energy above the relaxed shape: 1642 meV